## Conformers of COC(=O)[C@@H]1CCC[C@H]1CN, computed (isolated molecules, atoms numbered as in the SMILES, hydrogens last, machine-learned potential, ±0.4 kJ/mol)

conformer,shape,energy above the lowest (kJ/mol)
1,C1-O2-C3-O4 1°; O2-C3-C5-C6 -85°; C8-C9-C10-N11 175°; C9-C10-N11-H25 178°,0.00
2,C1-O2-C3-O4 2°; O2-C3-C5-C6 -164°; C8-C9-C10-N11 -64°; C9-C10-N11-H25 68°,3.54
3,C1-O2-C3-O4 1°; O2-C3-C5-C6 -140°; C8-C9-C10-N11 -175°; C9-C10-N11-H25 63°,3.61
4,C1-O2-C3-O4 -1°; O2-C3-C5-C6 49°; C8-C9-C10-N11 179°; C9-C10-N11-H25 -56°,5.45
5,C1-O2-C3-O4 -2°; O2-C3-C5-C6 -77°; C8-C9-C10-N11 -64°; C9-C10-N11-H25 -66°,5.85